Bond strengths (computed, gas phase, 298.15 K, from a machine-learned potential, ±0.4 kcal/mol):

**COCC(Cl)Cl**

| bond | radicals formed | bond dissociation enthalpy (kcal/mol) |
| --- | --- | --- |
| C-Cl | COC[CH]Cl + [Cl] | 79.6 |
| C-C | [CH2]OC + Cl[CH]Cl | 83.1 |
| C-O | [CH3] + [O]CC(Cl)Cl | 84.0 |
| C-O | C[O] + [CH2]C(Cl)Cl | 85.1 |
| C-H | CO[CH]C(Cl)Cl + [H] | 93.9 |
| C-H | COC[C](Cl)Cl + [H] | 95.1 |
| C-H | [CH2]OCC(Cl)Cl + [H] | 96.8 |

**C#CCP**

| bond | radicals formed | bond dissociation enthalpy (kcal/mol) |
| --- | --- | --- |
| C-P | C#C[CH2] + [PH2] | 59.7 |
| P-H | C#CC[PH] + [H] | 81.9 |
| C-H | C#C[CH]P + [H] | 87.1 |
| C-C | [C]#C + [CH2]P | 120.7 |
| C-H | [C]#CCP + [H] | 132.1 |